## Computed bond strengths (gas phase, 298.15 K, some bonds left out, machine-learned potential, ±1.9 kJ/mol)

### CC(=O)OCC(C)S

bond: radicals formed, bond dissociation enthalpy (kJ/mol)
C-C: [CH3] + CC(S)CO[C]=O, 395.4
C-O: C[C]=O + CC(S)C[O], 417.7
C-O: CC([O])=O + [CH2]C(C)S, 369.9
C-C: [CH2]OC(C)=O + C[CH]S, 350.2
C-C: CC(=O)OC[CH]S + [CH3], 347.5
C-S: C[CH]COC(C)=O + [SH], 312.2
C-H: [CH2]C(=O)OCC(C)S + [H], 412.1
C-H: CC(=O)O[CH]C(C)S + [H], 408.7
C-H: C[C](S)COC(C)=O + [H], 385.8
C-H: [CH2]C(S)COC(C)=O + [H], 425.8
S-H: CC(=O)OCC(C)[S] + [H], 368.0

### CC(=O)OCC(C)[N+](=O)[O-]

C-C: [CH3] + CC(CO[C]=O)[N+](=O)[O-], 403.1
C-O: C[C]=O + CC(C[O])[N+](=O)[O-], 423.1
C-O: CC([O])=O + [CH2]C(C)[N+](=O)[O-], 375.4
C-C: [CH2]OC(C)=O + C[CH][N+](=O)[O-], 359.8
C-C: CC(=O)OC[CH][N+](=O)[O-] + [CH3], 382.1
C-H: [CH2]C(=O)OCC(C)[N+](=O)[O-] + [H], 413.0
C-H: CC(=O)O[CH]C(C)[N+](=O)[O-] + [H], 412.7
C-H: C[C](COC(C)=O)[N+](=O)[O-] + [H], 401.9
C-H: [CH2]C(COC(C)=O)[N+](=O)[O-] + [H], 430.9
C-N: C[CH]COC(C)=O + O=[N+][O-], 260.5

### CC(Br)CC(C)(C)C

C-C: [CH3] + CC(C)(C)C[CH]Br, 363.7
C-Br: C[CH]CC(C)(C)C + [Br], 289.0
C-C: C[CH]Br + [CH2]C(C)(C)C, 363.6
C-C: [CH2]C(C)Br + C[C](C)C, 343.5
C-C: C[C](C)CC(C)Br + [CH3], 354.2
C-H: [CH2]C(Br)CC(C)(C)C + [H], 411.5
C-H: C[C](Br)CC(C)(C)C + [H], 397.8
C-H: CC(Br)[CH]C(C)(C)C + [H], 397.1
C-H: [CH2]C(C)(C)CC(C)Br + [H], 424.8

### CC(Br)CCc1ccccc1

C-C: [CH3] + Br[CH]CCc1ccccc1, 377.5
C-Br: C[CH]CCc1ccccc1 + [Br], 304.2
C-C: C[CH]Br + [CH2]Cc1ccccc1, 379.9
C-C: [CH2]C(C)Br + [CH2]c1ccccc1, 320.8
C-C: [CH2]CC(C)Br + [c]1ccccc1, 435.2
C-H: [CH2]C(Br)CCc1ccccc1 + [H], 417.5
C-H: C[C](Br)CCc1ccccc1 + [H], 406.8
C-H: CC(Br)[CH]Cc1ccccc1 + [H], 403.9
C-H: CC(Br)C[CH]c1ccccc1 + [H], 372.4
C-H: CC(Br)CCc1[c]cccc1 + [H], 469.9
C-H: CC(Br)CCc1c[c]ccc1 + [H], 471.0
C-H: CC(Br)CCc1cc[c]cc1 + [H], 472.4

### CC(Br)CN(C)C

C-C: [CH3] + CN(C)C[CH]Br, 375.7
C-Br: C[CH]CN(C)C + [Br], 296.0
C-C: C[CH]Br + [CH2]N(C)C, 336.8
C-N: [CH2]C(C)Br + C[N]C, 322.3
C-N: C[N]CC(C)Br + [CH3], 324.2
C-H: [CH2]C(Br)CN(C)C + [H], 418.5
C-H: C[C](Br)CN(C)C + [H], 404.3
C-H: [CH2]N(C)CC(C)Br + [H], 388.2

### CC(Br)CS(C)(=O)=O

C-C: [CH3] + CS(=O)(=O)C[CH]Br, 367.1
C-Br: C[CH]CS(C)(=O)=O + [Br], 281.7
C-C: C[CH]Br + [CH2]S(C)(=O)=O, 377.7
C-S: [CH2]C(C)Br + C[S](=O)=O, 284.7
C-S: CC(Br)C[S](=O)=O + [CH3], 299.6
C-H: [CH2]C(Br)CS(C)(=O)=O + [H], 419.3
C-H: C[C](Br)CS(C)(=O)=O + [H], 395.1
C-H: CC(Br)[CH]S(C)(=O)=O + [H], 408.4
C-H: [CH2]S(=O)(=O)CC(C)Br + [H], 438.3

### CC(Br)C[N+](=O)[O-]

C-C: [CH3] + O=[N+]([O-])C[CH]Br, 377.6
C-Br: C[CH]C[N+](=O)[O-] + [Br], 288.4
C-C: C[CH]Br + [CH2][N+](=O)[O-], 368.7
C-H: [CH2]C(Br)C[N+](=O)[O-] + [H], 420.1
C-H: C[C](Br)C[N+](=O)[O-] + [H], 406.1
C-H: CC(Br)[CH][N+](=O)[O-] + [H], 403.8
C-N: [CH2]C(C)Br + O=[N+][O-], 241.7

### CC(C#N)CC(C)(C)C

C-C: [CH3] + CC(C)(C)C[CH]C#N, 335.2
C-C: C[CH]CC(C)(C)C + [C]#N, 495.5
C-C: C[CH]C#N + [CH2]C(C)(C)C, 336.2
C-C: [CH2]C(C)C#N + C[C](C)C, 363.1
C-C: C[C](C)CC(C)C#N + [CH3], 357.5
C-H: [CH2]C(C#N)CC(C)(C)C + [H], 431.1
C-H: C[C](C#N)CC(C)(C)C + [H], 370.0
C-H: CC(C#N)[CH]C(C)(C)C + [H], 416.9
C-H: [CH2]C(C)(C)CC(C)C#N + [H], 425.4